Relaxed molecules: calculated positions (Å); atoms in no particular order

| atom | x (Å) | y (Å) | z (Å) |
| --- | --- | --- | --- |
| H1 | 1.071 | -1.223 | 1.742 |
| H2 | 0.940 | -3.347 | -4.998 |
| C3 | -1.705 | 2.693 | 1.947 |
| F4 | -1.920 | 5.034 | 1.967 |
| H5 | 0.718 | -0.523 | -1.227 |
| H6 | 2.221 | -2.718 | 0.360 |
| C7 | 1.889 | -2.215 | -0.543 |
| H8 | -0.606 | 1.066 | -0.806 |
| C9 | -1.517 | 2.383 | 0.600 |
| C10 | -0.128 | 0.502 | 1.221 |
| C11 | -1.112 | 1.917 | 2.931 |
| C12 | -0.738 | 1.299 | 0.241 |
| H13 | 0.132 | 0.220 | 3.330 |
| H14 | 0.260 | -3.674 | -3.376 |
| C15 | -2.534 | 3.889 | 2.304 |
| C16 | -0.331 | 0.828 | 2.564 |
| C17 | 1.172 | -3.550 | -3.956 |
| C18 | 1.051 | -1.051 | -0.346 |
| H19 | -1.987 | 2.988 | -0.162 |
| H20 | 1.815 | -4.424 | -3.876 |
| H21 | 2.962 | -3.605 | -1.714 |
| O22 | 1.054 | -0.997 | -3.311 |
| S23 | 2.042 | -2.100 | -3.336 |
| F24 | -2.794 | 3.956 | 3.613 |
| C25 | 0.706 | -0.653 | 0.893 |
| C26 | 2.307 | -2.740 | -1.707 |
| H27 | -1.259 | 2.156 | 3.974 |
| F28 | -3.711 | 3.886 | 1.664 |

Bonds of each atom but hydrogen, with their lengths:
C3: C9 1.395, C11 1.386, C15 1.498
F4: C15 1.342
C7: H6 1.086, C18 1.448, C26 1.344
C9: C3 1.395, C12 1.382, H19 1.081
C10: C12 1.403, C16 1.397, C25 1.462
C11: C3 1.386, C16 1.389, H27 1.080
C12: H8 1.081, C9 1.382, C10 1.403
C15: C3 1.498, F4 1.342, F24 1.336, F28 1.340
C16: C10 1.397, C11 1.389, H13 1.082
C17: H2 1.087, H14 1.088, H20 1.088, S23 1.801
C18: H5 1.080, C7 1.448, C25 1.346
O22: S23 1.481
S23: C17 1.801, O22 1.481, C26 1.770
F24: C15 1.336
C25: H1 1.086, C10 1.462, C18 1.346
C26: C7 1.344, H21 1.085, S23 1.770
F28: C15 1.340

Double bonds: C7=C26, C18=C25, O22=S23
Aromatic bonds: C3:C9, C3:C11, C9:C12, C10:C12, C10:C16, C11:C16

SMILES: C[S@@](=O)/C=C\C=C\c1ccc(C(F)(F)F)cc1

Atoms in the order of the SMILES: C17, S23, O22, C26, C7, C18, C25, C10, C16, C11, C3, C15, F24, F4, F28, C9, C12


| atom | x (Å) | y (Å) | z (Å) |
| --- | --- | --- | --- |
| H1 | 1.729 | 0.847 | 0.262 |
| H2 | 0.290 | -0.688 | -1.506 |
| H3 | -1.340 | 0.998 | -2.088 |
| O4 | 0.768 | -2.455 | 2.008 |
| O5 | 0.172 | 2.169 | 0.090 |
| C6 | 0.963 | -1.724 | 0.896 |
| H7 | -2.240 | 0.256 | -0.764 |
| C8 | 0.949 | 1.087 | -0.454 |
| O9 | -1.969 | 2.825 | 0.057 |
| C10 | -1.134 | 2.026 | -0.247 |
| O11 | 1.986 | -1.757 | 0.263 |
| H12 | -0.476 | -0.266 | 1.428 |
| C13 | -1.303 | 0.739 | -1.029 |
| H14 | 1.579 | -2.960 | 2.151 |
| C15 | -0.245 | -0.892 | 0.562 |
| H16 | -1.090 | -1.573 | 0.447 |
| C17 | -0.045 | -0.052 | -0.689 |
| H18 | 1.406 | 1.420 | -1.386 |

Bonds of each atom but hydrogen, with their lengths:
O4: C6 1.345, H14 0.966
O5: C8 1.439, C10 1.356
C6: O4 1.345, O11 1.203, C15 1.504
C8: H1 1.086, O5 1.439, C17 1.530, H18 1.090
O9: C10 1.195
C10: O5 1.356, O9 1.195, C13 1.515
O11: C6 1.203
C13: H3 1.091, H7 1.087, C10 1.515, C17 1.524
C15: C6 1.504, H12 1.093, H16 1.091, C17 1.520
C17: H2 1.088, C8 1.530, C13 1.524, C15 1.520

Double bonds: C6=O11, O9=C10

SMILES: O=C(O)C[C@@H]1COC(=O)C1

Atoms in the order of the SMILES: O11, C6, O4, C15, C17, C8, O5, C10, O9, C13